## Geometry and vibrations (computed, gas phase, Å, at the energy minimum)

### C=C/C=C(\CC(=O)O)C(=O)c1ccc(C#N)cc1, C14H11NO3

29
C=C/C=C(\CC(=O)O)C(=O)c1ccc(C#N)cc1 C14H11NO3
O 2.1636 -3.2468 2.6090
H 1.4312 0.4312 -2.7842
H 1.3095 -0.9382 3.0763
H -1.2433 -0.7554 0.2973
C -0.1559 1.8170 -3.2014
H 0.0421 1.8770 -4.2613
O 3.0883 -2.4533 0.7535
H 3.0723 -1.6112 0.2616
C 2.3471 -2.3273 1.8596
H -2.2579 3.1126 -0.8638
C -0.5695 -1.0211 1.1040
C -1.4623 2.5131 -1.2804
C -1.9881 3.4178 -3.4928
H -0.8971 1.6471 0.5934
C 1.7475 -0.9452 2.0833
C 0.7136 -0.6019 1.0403
C 0.6116 1.0078 -2.3811
N -2.6277 4.1008 -4.1747
C -2.4187 -2.2100 2.1476
H -0.4687 -2.2117 2.9312
H 2.5493 -0.2076 2.0485
H -3.0865 -1.8830 1.3614
C 1.2212 0.0734 -0.1719
C -0.7003 1.6853 -0.4681
H -2.8297 -2.8363 2.9247
O 2.3947 -0.0771 -0.4988
C 0.3350 0.9260 -1.0148
C -1.1949 2.5708 -2.6483
C -1.1267 -1.8537 2.1502

Frequencies (harmonic, cm-1): 30, 49, 56, 64, 80, 108, 127, 139, 170, 183, 207, 252, 263, 286, 360, 404, 412, 418, 428, 461, 542, 547, 557, 597, 601, 651, 672, 711, 724, 758, 781, 803, 809, 864, 872, 905, 932, 944, 961, 987, 992, 998, 1002, 1025, 1040, 1122, 1129, 1194, 1200, 1218, 1228, 1283, 1305, 1313, 1318, 1333, 1338, 1395, 1428, 1434, 1462, 1488, 1542, 1603, 1631, 1656, 1669, 1681, 1834, 2283, 3073, 3149, 3150, 3162, 3188, 3201, 3206, 3216, 3219, 3250, 3550
Zero-point energy: 576 kJ/mol
Entropy at 298.15 K (vibrations below 60 cm^-1 counted as 60): 545.8 J/(mol K)
Rotational constants (GHz): 0.868, 0.204, 0.173

### CN(C)CN(C=O)CC(F)(F)F, C6H11F3N2O

23
CN(C)CN(C=O)CC(F)(F)F C6H11F3N2O
H -2.1273 -1.0067 -1.2058
H -0.2568 3.1241 -0.7008
C 1.8590 -2.1596 -0.2700
H -2.1689 1.8336 0.2935
C 0.7095 -1.5663 0.5120
H 0.2304 -2.3757 1.0580
H -1.7855 0.4205 1.3007
N -0.2675 -0.9474 -0.3471
H 1.1112 -0.8280 1.2035
H -1.4022 2.0398 1.8814
C -1.4366 -1.6064 -0.5963
H 1.3889 2.5495 -0.3553
F 2.7153 -2.7658 0.5572
C 0.3813 2.6318 0.0482
O -1.7018 -2.7207 -0.2045
H -0.8888 0.6700 -1.4531
C -1.4386 1.4066 0.9978
N -0.1100 1.3152 0.4171
H 0.4151 3.2636 0.9330
C -0.0922 0.4341 -0.7316
F 1.4529 -3.0528 -1.1686
F 2.5473 -1.2161 -0.9343
H 0.8654 0.5569 -1.2347

Frequencies (harmonic, cm-1): 36, 51, 61, 71, 120, 165, 246, 250, 254, 288, 312, 348, 376, 391, 426, 461, 504, 538, 554, 683, 726, 849, 873, 931, 977, 1030, 1042, 1058, 1072, 1124, 1143, 1183, 1204, 1232, 1275, 1302, 1314, 1318, 1348, 1416, 1428, 1436, 1444, 1464, 1478, 1480, 1496, 1501, 1512, 1515, 1521, 1762, 2948, 2953, 2959, 3001, 3084, 3086, 3089, 3102, 3133, 3135, 3152
Zero-point energy: 480 kJ/mol
Entropy at 298.15 K (vibrations below 60 cm^-1 counted as 60): 470.1 J/(mol K)
Rotational constants (GHz): 1.268, 0.626, 0.481

### CSC(=O)CS, C3H6OS2

12
CSC(=O)CS C3H6OS2
H 1.4605 -0.8606 -1.6043
C -2.3372 0.2002 0.2638
S -1.0929 -0.5325 -0.8060
H -2.2316 1.2803 0.2586
S 2.6432 -1.1870 0.4150
H 2.6431 -0.2569 1.3769
C 0.3384 0.1987 -0.0883
H -2.2229 -0.1738 1.2765
C 1.6359 -0.2220 -0.7410
H 2.1702 0.6716 -1.0561
H -3.3051 -0.0869 -0.1364
O 0.2985 0.9687 0.8413

Frequencies (harmonic, cm-1): 27, 92, 106, 191, 229, 263, 338, 495, 575, 706, 740, 750, 822, 974, 983, 1017, 1080, 1204, 1289, 1356, 1464, 1467, 1480, 1736, 2705, 3067, 3076, 3139, 3168, 3171
Zero-point energy: 226 kJ/mol
Entropy at 298.15 K (vibrations below 60 cm^-1 counted as 60): 375.0 J/(mol K)
Rotational constants (GHz): 5.401, 1.191, 1.083

### COC(C)(C)[C@H]1CCC[C@H]([C@@](C)(c2ccncn2)C(F)F)[C@H](F)C1, C18H27F3N2O

51
COC(C)(C)[C@H]1CCC[C@H]([C@@](C)(c2ccncn2)C(F)F)[C@H](F)C1 C18H27F3N2O
C 0.4045 0.8649 -3.3261
H 2.7499 2.1817 -2.8896
H -1.4431 2.1496 -1.5231
N 0.5834 1.6685 5.0785
H 1.8456 -1.9676 2.1013
H 0.8196 -2.2917 -0.0882
H -1.3477 -2.5354 3.9598
C -1.3084 0.3111 0.8293
C -0.2645 -1.5066 2.3490
H -2.1295 0.8787 -2.5048
H -0.7855 2.6207 -3.7481
H 0.6707 2.9734 -2.8254
C 0.4676 -1.2618 -0.1362
C 0.1046 -0.9488 -1.5805
H 0.0593 0.3187 -5.3662
H -0.7858 -1.5246 -1.8444
H -0.9248 0.7889 6.1627
H 2.0514 2.3145 3.7852
F -2.6238 -1.6067 2.7517
C -0.0774 0.5404 -1.8916
C -1.4961 1.0652 -1.6351
F 1.5885 -0.4732 0.1990
C 0.0418 -0.3404 3.2797
C -1.4590 -2.2845 2.9098
H -0.5587 1.1044 0.8708
H 1.6314 0.5236 2.0957
C -0.6370 -1.0683 0.8896
H 1.0779 -2.7848 3.4625
H 0.5902 1.0887 -1.2237
N -0.6545 -0.2603 4.4167
H -3.0351 1.1303 -0.1592
C -0.3329 0.0581 -4.3846
C 0.2625 2.3547 -3.6244
H -1.4013 0.2639 -4.3750
H 3.7012 0.6995 -3.0420
H -2.6349 -0.4887 -0.6547
H -1.9235 0.4220 1.7207
C -0.3478 0.7372 5.2489
C 1.0545 0.5786 3.0046
H 2.6257 0.9062 -1.6534
H -1.3929 -1.7918 0.5686
H 0.7864 2.5873 -4.5511
C 2.7447 1.1029 -2.7205
F -1.6086 -3.4470 2.2059
C 0.9367 -2.4645 2.4294
O 1.7658 0.4482 -3.5005
H -0.1765 -1.0082 -4.2330
C -2.1949 0.4803 -0.4071
H 0.9231 -1.3255 -2.1943
H 0.7751 -3.3512 1.8215
C 1.2824 1.5692 3.9424

Frequencies (harmonic, cm-1): 29, 32, 44, 76, 80, 90, 96, 107, 123, 144, 168, 181, 203, 210, 223, 231, 245, 255, 271, 284, 292, 302, 307, 312, 326, 339, 363, 371, 373, 377, 409, 450, 463, 473, 512, 540, 546, 567, 599, 643, 651, 680, 699, 735, 789, 804, 811, 855, 872, 873, 887, 899, 904, 941, 950, 964, 987, 989, 1002, 1011, 1019, 1024, 1049, 1053, 1072, 1081, 1095, 1107, 1121, 1123, 1124, 1154, 1165, 1173, 1179, 1186, 1192, 1200, 1206, 1210, 1240, 1245, 1255, 1267, 1281, 1288, 1300, 1329, 1334, 1355, 1362, 1365, 1372, 1379, 1388, 1398, 1402, 1405, 1415, 1415, 1421, 1422, 1424, 1434, 1476, 1483, 1487, 1494, 1498, 1502, 1503, 1506, 1512, 1512, 1514, 1517, 1521, 1524, 1594, 1629, 3020, 3029, 3031, 3036, 3040, 3042, 3047, 3048, 3052, 3055, 3071, 3082, 3086, 3088, 3098, 3106, 3117, 3125, 3127, 3130, 3131, 3138, 3148, 3154, 3178, 3188, 3241
Zero-point energy: 1148 kJ/mol
Entropy at 298.15 K (vibrations below 60 cm^-1 counted as 60): 666.7 J/(mol K)
Rotational constants (GHz): 0.401, 0.146, 0.131

### COC(C)(C)[C@H]1CCC[C@H]([C@@](C)(c2ccncn2)C(F)F)[C@@H](F)C1, C18H27F3N2O

51
COC(C)(C)[C@H]1CCC[C@H]([C@@](C)(c2ccncn2)C(F)F)[C@@H](F)C1 C18H27F3N2O
C -0.5102 0.4698 -1.9705
H 0.7983 2.0322 -3.9384
C 1.9474 0.7218 -2.6511
H 0.9777 -0.4454 -4.1999
H 0.1915 -2.6863 3.2703
H -0.0101 0.9682 3.2418
O 3.2922 0.6852 -2.1505
H -2.5700 -1.4329 -0.0182
C 1.6667 2.0830 -3.2845
H 0.9532 -1.7578 -1.3872
C 0.9450 0.4152 -1.5143
H 0.8675 -0.0124 1.0964
H -0.4227 -2.6843 0.7311
H -0.6217 -1.5101 4.3141
N -2.8677 2.5384 2.4496
H 3.1155 1.3534 -0.1815
C -1.5073 0.2369 -0.8386
H -4.5190 1.5801 1.6865
C 1.2997 -0.8969 -0.8114
H 4.6878 1.5159 -0.9731
H -2.5029 0.4971 -1.2010
H -1.0898 3.2088 3.2423
H 2.2417 -1.3134 -3.3084
C -1.0143 1.0914 2.8686
C -1.6197 2.3382 2.8777
F -2.8473 -2.2434 3.6832
C -2.3398 -2.3665 2.4276
C -1.1829 -1.3788 2.2343
C -1.5531 -1.2137 -0.3349
C -1.7534 0.0224 2.3680
H 0.7096 -1.0176 3.2609
C -0.1603 -1.6610 3.3400
H 1.0633 1.2222 -0.7804
C 3.6148 1.5958 -1.1241
H 1.4770 2.8552 -2.5388
C -0.5890 -1.6067 0.8011
F 1.7113 -1.8160 1.3042
H 3.3760 2.6267 -1.3942
C 1.9538 -0.3516 -3.7278
H -3.1583 -2.2377 1.7292
N -3.0117 0.2108 1.9483
H -1.2955 0.9336 -0.0236
H 2.5268 2.3777 -3.8843
C -3.4977 1.4477 2.0185
H -0.6872 -0.2762 -2.7504
C 0.8000 -0.9962 0.6206
H 2.3856 -0.9700 -0.7547
H 2.6830 -0.0847 -4.4909
H -0.7126 1.4459 -2.4133
H -1.3596 -1.8697 -1.1858
F -1.8819 -3.6443 2.3173

Frequencies (harmonic, cm-1): 26, 32, 56, 59, 70, 82, 89, 110, 138, 155, 170, 179, 207, 214, 232, 239, 246, 264, 270, 276, 291, 300, 314, 330, 346, 356, 367, 377, 381, 391, 425, 443, 455, 463, 499, 526, 534, 557, 567, 579, 627, 676, 707, 762, 771, 805, 824, 843, 853, 865, 883, 909, 929, 942, 942, 981, 983, 991, 1010, 1011, 1022, 1032, 1038, 1055, 1087, 1090, 1107, 1111, 1118, 1126, 1137, 1147, 1166, 1170, 1177, 1182, 1189, 1196, 1203, 1209, 1235, 1242, 1248, 1272, 1277, 1285, 1308, 1318, 1320, 1338, 1350, 1356, 1375, 1382, 1386, 1397, 1400, 1403, 1410, 1414, 1420, 1421, 1428, 1436, 1474, 1488, 1491, 1493, 1495, 1497, 1502, 1505, 1512, 1513, 1513, 1514, 1520, 1522, 1596, 1628, 2991, 3008, 3022, 3027, 3035, 3040, 3043, 3048, 3052, 3059, 3068, 3068, 3078, 3085, 3105, 3114, 3117, 3127, 3132, 3133, 3139, 3150, 3162, 3166, 3177, 3188, 3226
Zero-point energy: 1147 kJ/mol
Entropy at 298.15 K (vibrations below 60 cm^-1 counted as 60): 668.0 J/(mol K)
Rotational constants (GHz): 0.380, 0.153, 0.135

### COC(C)(C)[C@H]1CCC[C@@H]([C@@](C)(c2ccncn2)C(F)F)[C@H](F)C1, C18H27F3N2O

51
COC(C)(C)[C@H]1CCC[C@@H]([C@@](C)(c2ccncn2)C(F)F)[C@H](F)C1 C18H27F3N2O
C 0.1146 0.1520 1.1243
H -1.9786 2.1228 -3.8648
C 2.0970 0.1248 2.7416
H 0.1435 0.5254 4.5883
H -0.0384 1.6646 -1.2989
O 1.2298 1.1908 -3.6353
N 0.1156 -4.3387 3.3277
C -0.6985 -3.4699 3.9294
H -0.0144 -1.0033 -3.9703
H -0.0781 -1.3455 -1.4613
C 0.3953 -1.6350 2.8932
C -0.9130 2.3182 -3.7650
C 0.6008 -0.1626 2.5784
H -1.3049 -1.3694 0.4979
C -0.5936 -0.1132 -4.2099
H -2.1352 -0.4500 -1.8783
C -0.5986 -2.0991 3.7490
H -1.8277 -0.4284 1.8617
C -0.3680 0.7650 -1.8302
H -2.0461 1.5892 0.3764
C 1.0378 -3.7935 2.5376
H 2.9263 2.2366 -3.4019
H -3.2105 0.3053 0.1358
F 2.3386 1.4519 2.6026
H -0.7867 3.1334 -3.0525
H -1.2695 -1.4297 4.2632
C -1.3202 -0.3528 0.9006
H 1.9615 2.1408 -1.9256
H 1.4681 3.2260 -3.2503
H -1.6526 -0.3330 -4.0865
H 1.3537 -0.5198 -2.0385
N 1.2208 -2.4988 2.2863
H -1.4549 -3.8890 4.5803
C 0.4936 -0.4185 -1.3762
C -0.1645 1.0562 -3.3375
H -0.4109 0.1367 -5.2539
H -2.4703 1.2664 -1.9732
C -2.1570 0.5644 0.0093
H 2.7334 -0.4209 2.0549
H 0.1044 1.2433 1.0530
H -1.2219 0.6351 3.4741
C -1.8393 0.5251 -1.4819
C 1.9136 2.2585 -3.0090
H 1.7147 -4.4773 2.0424
C 1.0624 -0.3302 0.0258
C -0.1435 0.7445 3.5615
H -0.5384 2.6408 -4.7358
F 2.4738 -0.2038 4.0129
F 2.1377 0.5775 -0.0181
H 1.4925 -1.2943 0.2942
H 0.1055 1.7819 3.3524

Frequencies (harmonic, cm-1): 27, 30, 50, 65, 74, 82, 101, 115, 134, 150, 157, 174, 184, 216, 232, 238, 239, 258, 270, 272, 293, 297, 312, 322, 344, 356, 368, 374, 381, 406, 427, 448, 466, 477, 500, 516, 530, 543, 572, 594, 647, 689, 706, 769, 792, 811, 817, 848, 853, 870, 880, 909, 922, 936, 942, 969, 984, 984, 1002, 1011, 1020, 1022, 1032, 1064, 1074, 1093, 1100, 1109, 1114, 1126, 1136, 1148, 1165, 1167, 1186, 1189, 1192, 1196, 1202, 1211, 1232, 1238, 1249, 1266, 1271, 1289, 1305, 1329, 1330, 1339, 1347, 1351, 1379, 1383, 1392, 1397, 1403, 1407, 1409, 1416, 1420, 1422, 1431, 1436, 1477, 1480, 1490, 1492, 1496, 1498, 1504, 1505, 1507, 1513, 1513, 1519, 1523, 1524, 1598, 1628, 3013, 3016, 3022, 3027, 3032, 3039, 3040, 3045, 3049, 3060, 3066, 3086, 3090, 3092, 3095, 3099, 3118, 3127, 3130, 3135, 3135, 3138, 3146, 3171, 3178, 3188, 3227
Zero-point energy: 1147 kJ/mol
Entropy at 298.15 K (vibrations below 60 cm^-1 counted as 60): 667.8 J/(mol K)
Rotational constants (GHz): 0.415, 0.144, 0.130